## Heats of reaction, computed (gas phase, 298.15 K, ±1.7 kJ/mol)

reaction	reaction enthalpy (kJ/mol)	ΔG (kJ/mol)
OC(S)Cl + O → OC(O)S + Cl	-4.3	-2.3
OC(S)Cl + ClCl → OC(S)(Cl)Cl + Cl	-101.5	-99.1
OC(S)Cl → O=C(S)Cl + [H][H]	31.5	-4.4